Reaction thermochemistry (calculated, isolated molecules, 298.15 K, from a machine-learned potential, ±3 kJ/mol)

| reaction | ΔH (kJ/mol) |
| --- | --- |
| COC(CNC(C)=O)OC + O → CC(=O)O + COC(CN)OC | 26.8 |
| COC(CO)(CC(N)=O)OC + O → COC(CO)(CC(=O)O)OC + N | 16.5 |
| COC(CO)(CS)OC + C → CCS + COC(CO)OC | 26.4 |
| COC(CO)(Cc1ccc([N+](=O)[O-])cc1)OC + 3 [H][H] → COC(CO)(Cc1ccc(N)cc1)OC + 2 O | -451.8 |